Electron affinities of radicals (computed, isolated molecules, 298.15 K, machine-learned potential, ±1.9 kJ/mol):

radical	anion	electron affinity (kJ/mol)
[NH]CN1CCC(Br)C1	[NH-]CN1CCC(Br)C1	127.8